# Bonds broken and formed (computed, isolated molecules, 298.15 K, bond dissociation enthalpies in kJ/mol, ±2 kJ/mol)

OCC1CC2CC2C1 + hydrogen chloride, Cl → OCC1(Cl)CC2CC2C1 + hydrogen, [H][H]; broken C-H in OCC1CC2CC2C1 404, Cl-H in hydrogen chloride, Cl 431; formed C-Cl in OCC1(Cl)CC2CC2C1 352, H-H in hydrogen, [H][H] 435; ΔH 835 - 787 = 48 kJ/mol

OCC1CCCOC1 + methane, C → CCC1CCCOC1 + water, O; broken C-O in OCC1CCCOC1 392, C-H in methane, C 438; formed C-C in CCC1CCCOC1 373, O-H in water, O 496; ΔH 830 - 869 = -39 kJ/mol